Conformers (calculated, gas phase, atoms numbered as in the SMILES, hydrogens last, ±0.1 kcal/mol)

CCOc1occc1N(C)C:

conformer: shape, ΔE (kcal/mol)
1: C1-C2-O3-C4 -67°; C2-O3-C4-O5 117°; C7-C8-N9-C10 -5°, 0.00
2: C1-C2-O3-C4 -69°; C2-O3-C4-O5 112°; C7-C8-N9-C10 -5°, 0.01
3: C1-C2-O3-C4 -178°; C2-O3-C4-O5 -112°; C7-C8-N9-C10 5°, 0.08
4: C1-C2-O3-C4 -176°; C2-O3-C4-O5 -95°; C7-C8-N9-C10 -126°, 0.14
5: C1-C2-O3-C4 -67°; C2-O3-C4-O5 161°; C7-C8-N9-C10 78°, 0.69

CCOc1occc1S(=O)(=O)c1nnsn1:

1: C1-C2-O3-C4 176°; C2-O3-C4-O5 12°; C7-C8-S9-O10 -151°; C8-S9-C12-N13 -50°, 0.00
2: C1-C2-O3-C4 75°; C2-O3-C4-O5 14°; C7-C8-S9-O10 -13°; C8-S9-C12-N13 15°, 0.39
3: C1-C2-O3-C4 67°; C2-O3-C4-O5 35°; C7-C8-S9-O10 -9°; C8-S9-C12-N13 -177°, 0.54
4: C1-C2-O3-C4 69°; C2-O3-C4-O5 31°; C7-C8-S9-O10 -8°; C8-S9-C12-N13 -177°, 0.57
5: C1-C2-O3-C4 -75°; C2-O3-C4-O5 -15°; C7-C8-S9-O10 -14°; C8-S9-C12-N13 -175°, 0.72

CCOc1onc([C@H](C)CCl)c1C(=O)[C@@H](C)C(=O)OC:

1: C1-C2-O3-C4 -177°; C2-O3-C4-O5 -8°; N6-C7-C8-C9 -114°; C7-C8-C10-Cl11 -56°; C7-C12-C13-O14 -7°, 0.00
2: C1-C2-O3-C4 -179°; C2-O3-C4-O5 -5°; N6-C7-C8-C9 103°; C7-C8-C10-Cl11 -172°; C7-C12-C13-O14 0°, 0.44
3: C1-C2-O3-C4 -178°; C2-O3-C4-O5 -7°; N6-C7-C8-C9 17°; C7-C8-C10-Cl11 -172°; C7-C12-C13-O14 -5°, 0.60
4: C1-C2-O3-C4 80°; C2-O3-C4-O5 1°; N6-C7-C8-C9 -115°; C7-C8-C10-Cl11 -168°; C7-C12-C13-O14 -3°, 1.38
5: C1-C2-O3-C4 -76°; C2-O3-C4-O5 -9°; N6-C7-C8-C9 47°; C7-C8-C10-Cl11 -59°; C7-C12-C13-O14 13°, 2.60

CCOc1onnc1C=O:

1: C1-C2-O3-C4 -77°; C2-O3-C4-O5 173°; N7-C8-C9-O10 177°, 0.00
2: C1-C2-O3-C4 179°; C2-O3-C4-O5 -179°; N7-C8-C9-O10 180°, 0.36